## Geometry and vibrations, calculated (isolated molecules, Å, at the energy minimum)

### FC(F)Cc1c(Cc2ccoc2)ccc2ccccc12, C17H14F2O

34
FC(F)Cc1c(Cc2ccoc2)ccc2ccccc12
H 1.590 -3.987 2.427
H 1.735 -0.107 1.291
C -1.962 3.321 -2.245
C -0.436 1.337 -0.931
C 1.493 0.683 0.583
C 0.095 -3.102 3.733
H 2.593 1.703 -1.018
O -0.832 -2.123 3.584
C -0.034 -1.017 -0.462
H 1.777 -1.982 0.182
H 0.135 -3.568 4.700
F 3.178 -0.182 -0.821
C -2.294 2.000 -2.390
C 0.265 -2.337 1.642
C 2.733 0.962 -0.231
F 3.731 1.397 0.585
C -1.149 -1.346 -1.271
H -0.600 4.721 -1.322
C -0.713 -1.670 2.305
C 0.700 -2.145 0.219
C -0.861 3.679 -1.439
H -2.538 4.087 -2.743
C -1.886 -0.379 -1.896
H -1.411 -2.389 -1.389
H 0.515 -3.067 -0.336
C -0.121 2.716 -0.799
H 0.713 3.026 -0.187
H -3.136 1.708 -3.004
H -1.385 -0.883 2.015
C -1.546 0.985 -1.744
H -2.733 -0.643 -2.514
H 1.276 1.575 1.168
C 0.795 -3.280 2.588
C 0.316 0.307 -0.281

Vibrational wavenumbers, cm⁻¹: 31, 40, 44, 56, 64, 80, 127, 156, 218, 224, 270, 296, 313, 338, 381, 421, 464, 484, 498, 520, 538, 558, 570, 614, 620, 627, 654, 716, 735, 744, 751, 768, 797, 803, 836, 867, 875, 878, 886, 889, 927, 969, 972, 982, 994, 998, 1044, 1052, 1083, 1090, 1093, 1101, 1149, 1163, 1172, 1194, 1204, 1212, 1228, 1236, 1250, 1269, 1271, 1286, 1326, 1347, 1379, 1401, 1410, 1420, 1426, 1434, 1466, 1487, 1508, 1518, 1544, 1554, 1622, 1639, 1644, 1671, 3046, 3080, 3090, 3099, 3133, 3172, 3176, 3187, 3190, 3201, 3209, 3254, 3280, 3290
Zero-point energy: 168.5 kcal/mol
Entropy at 298.15 K (vibrations below 60 cm^-1 counted as 60): 544.4 J/(mol K)
Rotational constants (GHz): 0.462, 0.245, 0.193

### CP(C)/C(=C\S)N1C[C@](C)(F)[C@H]1[N+](=O)[O-], C8H14FN2O2PS

29
CP(C)/C(=C\S)N1C[C@](C)(F)[C@H]1[N+](=O)[O-]
C 1.322 -0.924 -3.110
F -2.855 -1.683 1.490
C -2.634 0.336 2.669
C -0.562 -1.026 1.798
O -0.552 2.010 0.643
H 1.913 -1.333 1.272
H -3.619 0.661 2.343
H -0.420 -2.076 2.048
H -2.003 1.209 2.820
C 1.949 -0.904 0.277
C 0.802 -0.507 -0.310
H 0.864 -1.906 -3.007
H 2.683 1.364 -1.745
O -2.618 2.047 -0.031
H 1.140 -0.574 -4.127
N -0.389 -0.705 0.384
H 1.615 2.129 -2.945
P 0.496 0.249 -1.967
H -2.728 -0.195 3.614
H 2.394 -1.003 -2.949
H -2.279 -0.286 -0.596
H 4.221 -0.421 0.487
S 3.518 -0.969 -0.512
N -1.587 1.477 0.273
H 1.320 2.386 -1.222
C 1.659 1.662 -1.961
H 0.021 -0.384 2.465
C -1.639 -0.046 0.247
C -2.032 -0.587 1.652

Vibrational wavenumbers, cm⁻¹: 40, 53, 70, 79, 100, 115, 140, 153, 162, 176, 188, 196, 206, 216, 242, 259, 279, 293, 316, 338, 396, 410, 467, 501, 520, 582, 654, 688, 703, 736, 767, 788, 822, 834, 892, 895, 917, 918, 932, 959, 969, 978, 986, 1023, 1142, 1163, 1188, 1230, 1245, 1270, 1310, 1316, 1320, 1333, 1360, 1378, 1396, 1430, 1462, 1470, 1479, 1485, 1496, 1500, 1504, 1603, 1617, 2687, 3024, 3040, 3040, 3055, 3103, 3124, 3128, 3140, 3144, 3146, 3147, 3148, 3150
Zero-point energy: 138.3 kcal/mol
Entropy at 298.15 K (vibrations below 60 cm^-1 counted as 60): 564.5 J/(mol K)
Rotational constants (GHz): 0.767, 0.327, 0.281

### CC(C)/C(O)=C/C(=O)Cc1ccncc1, C12H15NO2

30
CC(C)/C(O)=C/C(=O)Cc1ccncc1
H 0.750 0.710 3.361
H -2.716 -1.326 1.872
H 2.458 0.195 -0.282
C 1.071 -0.192 -1.461
H -0.367 1.882 -2.459
H 1.735 -1.701 -3.649
H -0.376 -0.575 -2.925
C -1.176 1.584 3.743
H 1.266 1.993 -3.123
H -0.776 2.432 4.284
C -0.859 -0.463 2.539
C 0.371 -0.824 -0.474
H -4.091 0.486 2.852
C -2.241 -0.509 2.398
C -3.013 0.508 2.949
H -0.594 -1.251 -0.701
H 1.173 -0.554 -4.870
H -0.085 1.549 -4.172
H 0.702 -1.922 2.703
H -0.569 -2.326 1.529
N -2.506 1.547 3.614
O 2.254 0.357 -1.241
C 1.561 -0.647 -3.856
H 2.515 -0.125 -3.804
C 0.035 -1.520 1.942
C 0.329 1.440 -3.170
C -0.320 0.619 3.232
O 2.002 -0.429 1.169
C 0.895 -0.898 0.862
C 0.572 -0.038 -2.864

Vibrational wavenumbers, cm⁻¹: 14, 24, 31, 63, 119, 138, 161, 210, 219, 251, 282, 294, 302, 339, 384, 389, 436, 490, 530, 579, 666, 679, 719, 744, 767, 791, 812, 853, 886, 888, 923, 939, 955, 957, 977, 981, 982, 1005, 1008, 1093, 1101, 1103, 1132, 1134, 1182, 1212, 1229, 1243, 1262, 1275, 1314, 1344, 1362, 1372, 1401, 1408, 1421, 1446, 1478, 1484, 1495, 1499, 1509, 1522, 1530, 1611, 1643, 1650, 1684, 3043, 3044, 3062, 3067, 3121, 3123, 3128, 3128, 3133, 3170, 3174, 3176, 3190, 3200, 3221
Zero-point energy: 157.1 kcal/mol
Entropy at 298.15 K (vibrations below 60 cm^-1 counted as 60): 504.9 J/(mol K)
Rotational constants (GHz): 1.165, 0.284, 0.264